Enthalpies of homolysis (computed, gas phase, 298.15 K, ±0.02 eV):

CC(=O)OCCOC=O:

bond: radicals formed; enthalpy of homolysis (eV)
- C-C: [CH3] + O=[C]OCCOC=O; 4.143
- C-O: C[C]=O + [O]CCOC=O; 4.393
- C-O: CC([O])=O + [CH2]COC=O; 3.898
- C-C: [CH2]OC(C)=O + [CH2]OC=O; 3.888
- C-O: [CH2]COC(C)=O + [O]C=O; 4.027
- C-O: CC(=O)OCC[O] + [CH]=O; 4.380
- C-H: [CH2]C(=O)OCCOC=O + [H]; 4.300
- C-H: CC(=O)O[CH]COC=O + [H]; 4.286
- C-H: CC(=O)OC[CH]OC=O + [H]; 4.304
- C-H: CC(=O)OCCO[C]=O + [H]; 4.304

CC(C)(C)CCOC=O:

- C-C: [CH3] + C[C](C)CCOC=O; 3.750
- C-C: C[C](C)C + [CH2]COC=O; 3.758
- C-C: [CH2]C(C)(C)C + [CH2]OC=O; 3.868
- C-O: [CH2]CC(C)(C)C + [O]C=O; 3.957
- C-O: CC(C)(C)CC[O] + [CH]=O; 4.336
- C-H: [CH2]C(C)(C)CCOC=O + [H]; 4.414
- C-H: CC(C)(C)[CH]COC=O + [H]; 4.310
- C-H: CC(C)(C)C[CH]OC=O + [H]; 4.202
- C-H: CC(C)(C)CCO[C]=O + [H]; 4.287